Acidities of OOCCc1cccs1 (calculated, isolated molecules, 298.15 K, from a machine-learned potential, ±0.02 eV)

| ion formed | atom | deprotonation enthalpy (eV) |
| --- | --- | --- |
| [O-]OCCc1cccs1 | O | 15.708 |